Isomers (computed, gas phase, 298.15 K):

C6H9F4N (±0.5 kcal/mol):

{"isomer": "F[C@@H]1CCC[C@@H](C(F)(F)F)N1", "relative_enthalpy_kcal_per_mol": 0.0}
{"isomer": "FC1CCN(C(F)(F)F)CC1", "relative_enthalpy_kcal_per_mol": 5.6}
{"isomer": "CN(/C=C/C(F)(F)F)CCF", "relative_enthalpy_kcal_per_mol": 30.0}
{"isomer": "CN(/C=C/C(F)F)CC(F)F", "relative_enthalpy_kcal_per_mol": 35.3}
{"isomer": "FN1CCC(C(F)(F)F)CC1", "relative_enthalpy_kcal_per_mol": 45.6}

C10H18N2O (±0.2 kcal/mol):

{"isomer": "NC(=O)[C@@H]1CC[C@H]2CCNCC[C@H]21", "relative_enthalpy_kcal_per_mol": 0.0}
{"isomer": "NC(=O)[C@@H]1CC[C@@H]2CCNCC[C@H]21", "relative_enthalpy_kcal_per_mol": 0.5}
{"isomer": "NC(=O)[C@@H]1CC[C@H]2CCNCC[C@@H]21", "relative_enthalpy_kcal_per_mol": 1.3}
{"isomer": "NC(=O)[C@@H]1CC[C@@H]2CCNCC[C@@H]21", "relative_enthalpy_kcal_per_mol": 2.0}

C7H13NO2 (±0.2 kcal/mol):

{"isomer": "CC(=O)CCN(C)/C=C\\O", "relative_enthalpy_kcal_per_mol": 0.0}
{"isomer": "CC(=O)CCN(C)/C=C/O", "relative_enthalpy_kcal_per_mol": 5.7}

C8H9FN2O5S (±0.3 kcal/mol):

{"isomer": "O=C(O)c1ccoc1S(=O)(=O)N[C@@H]1CN[C@@H]1F", "relative_enthalpy_kcal_per_mol": 0.0}
{"isomer": "O=C(O)c1ccoc1S(=O)(=O)N[C@@H]1CN[C@H]1F", "relative_enthalpy_kcal_per_mol": 1.2}

C5H8N2 (±0.17 kcal/mol):

{"isomer": "C#C/C=N/CCN", "relative_enthalpy_kcal_per_mol": 0.0}
{"isomer": "C#C/C=N\\CCN", "relative_enthalpy_kcal_per_mol": 0.4}

C15H18N6O2 (±0.3 kcal/mol):

{"isomer": "CO/C=C(/Cc1ccnc(C#CN(C)C)n1)c1nn[nH]c1CO", "relative_enthalpy_kcal_per_mol": 0.0}
{"isomer": "CO/C=C(\\Cc1ccnc(C#CN(C)C)n1)c1nn[nH]c1CO", "relative_enthalpy_kcal_per_mol": 0.2}

C4H7NS (±0.16 kcal/mol):

{"isomer": "C=C/C=N/SC", "relative_enthalpy_kcal_per_mol": 0.0}
{"isomer": "C=C/C=N\\SC", "relative_enthalpy_kcal_per_mol": 1.1}

C11H9NO3 (±0.7 kcal/mol):

{"isomer": "CC(=O)c1ccc2c(C(=O)O)c[nH]c2c1", "relative_enthalpy_kcal_per_mol": 0.0}
{"isomer": "COC(=O)c1ccc2ccc(O)nc2c1", "relative_enthalpy_kcal_per_mol": 5.3}
{"isomer": "O=C(O)c1ccc2ccc(CO)cc2n1", "relative_enthalpy_kcal_per_mol": 8.0}
{"isomer": "COC(=O)c1ccc2c(C=O)c[nH]c2c1", "relative_enthalpy_kcal_per_mol": 16.5}
{"isomer": "CC(=O)Oc1ccc2c(C=O)c[nH]c2c1", "relative_enthalpy_kcal_per_mol": 18.0}